**Calculated conformers (gas phase, atoms numbered as in the SMILES, hydrogens last, from a machine-learned potential, ±0.4 kJ/mol)**

CC(=O)NCN(C)C(=O)CCl

conformer,shape,relative energy (kJ/mol)
1,C1-C2-N4-C5 175°; C2-N4-C5-N6 -79°; N4-C5-N6-C7 109°; C5-N6-C8-O9 4°; N6-C8-C10-Cl11 65°,0.0
2,C1-C2-N4-C5 -173°; C2-N4-C5-N6 81°; N4-C5-N6-C7 -101°; C5-N6-C8-O9 4°; N6-C8-C10-Cl11 74°,0.6
3,C1-C2-N4-C5 171°; C2-N4-C5-N6 -79°; N4-C5-N6-C7 103°; C5-N6-C8-O9 -5°; N6-C8-C10-Cl11 -75°,1.0
4,C1-C2-N4-C5 -175°; C2-N4-C5-N6 79°; N4-C5-N6-C7 -97°; C5-N6-C8-O9 5°; N6-C8-C10-Cl11 179°,7.9
5,C1-C2-N4-C5 175°; C2-N4-C5-N6 -77°; N4-C5-N6-C7 99°; C5-N6-C8-O9 -4°; N6-C8-C10-Cl11 -178°,8.2

CC(=O)NCN(C)C(=O)COc1ccccc1

conformer,shape,relative energy (kJ/mol)
1,C1-C2-N4-C5 167°; C2-N4-C5-N6 -74°; N4-C5-N6-C7 105°; C5-N6-C8-O9 -8°; N6-C8-C10-O11 -52°,0.0
2,C1-C2-N4-C5 -176°; C2-N4-C5-N6 94°; N4-C5-N6-C7 -82°; C5-N6-C8-O9 175°; N6-C8-C10-O11 -46°,2.1
3,C1-C2-N4-C5 -175°; C2-N4-C5-N6 95°; N4-C5-N6-C7 -83°; C5-N6-C8-O9 174°; N6-C8-C10-O11 -45°,2.7
4,C1-C2-N4-C5 175°; C2-N4-C5-N6 -79°; N4-C5-N6-C7 98°; C5-N6-C8-O9 -4°; N6-C8-C10-O11 179°,18.1

CC(=O)NCN(C)C(=O)CS

conformer,shape,relative energy (kJ/mol)
1,C1-C2-N4-C5 -171°; C2-N4-C5-N6 75°; N4-C5-N6-C7 -105°; C5-N6-C8-O9 1°; N6-C8-C10-S11 -81°,0.0
2,C1-C2-N4-C5 175°; C2-N4-C5-N6 -77°; N4-C5-N6-C7 100°; C5-N6-C8-O9 -4°; N6-C8-C10-S11 -175°,2.2
3,C1-C2-N4-C5 -179°; C2-N4-C5-N6 98°; N4-C5-N6-C7 -70°; C5-N6-C8-O9 -164°; N6-C8-C10-S11 -83°,2.9
4,C1-C2-N4-C5 169°; C2-N4-C5-N6 -74°; N4-C5-N6-C7 106°; C5-N6-C8-O9 -6°; N6-C8-C10-S11 -82°,2.9
5,C1-C2-N4-C5 174°; C2-N4-C5-N6 -80°; N4-C5-N6-C7 108°; C5-N6-C8-O9 2°; N6-C8-C10-S11 -84°,6.7

CC(=O)NCN(C)C(=O)C[N+](=O)[O-]

conformer,shape,relative energy (kJ/mol)
1,C1-C2-N4-C5 176°; C2-N4-C5-N6 -76°; N4-C5-N6-C7 99°; C5-N6-C8-O9 -4°; N6-C8-C10-N11 -177°,0.0
2,C1-C2-N4-C5 -176°; C2-N4-C5-N6 77°; N4-C5-N6-C7 -102°; C5-N6-C8-O9 4°; N6-C8-C10-N11 177°,0.3
3,C1-C2-N4-C5 177°; C2-N4-C5-N6 -79°; N4-C5-N6-C7 104°; C5-N6-C8-O9 -2°; N6-C8-C10-N11 179°,0.3
4,C1-C2-N4-C5 -176°; C2-N4-C5-N6 98°; N4-C5-N6-C7 -65°; C5-N6-C8-O9 -163°; N6-C8-C10-N11 -96°; hydrogen bond N4-H···O12 2.21 Å,1.0